## Geometry and vibrations, calculated (gas phase, Å, at the energy minimum)

### OCCc1cc(CBr)sc1/C=N\[C@@H]1C[C@H](B(O)O)c2cocc21, C15H17BBrNO4S

Frequencies (harmonic, cm-1): 2, 10, 22, 32, 43, 62, 75, 88, 92, 99, 108, 131, 149, 167, 196, 248, 258, 272, 281, 305, 336, 347, 356, 378, 408, 432, 484, 502, 525, 528, 566, 599, 613, 626, 645, 657, 677, 688, 697, 709, 723, 743, 762, 789, 800, 805, 855, 856, 865, 889, 897, 934, 938, 970, 1000, 1015, 1029, 1036, 1046, 1051, 1060, 1090, 1113, 1121, 1145, 1149, 1176, 1188, 1199, 1204, 1229, 1241, 1248, 1259, 1266, 1284, 1298, 1309, 1322, 1328, 1364, 1386, 1391, 1409, 1418, 1422, 1428, 1466, 1478, 1489, 1494, 1507, 1521, 1585, 1596, 1659, 1674, 3016, 3040, 3054, 3054, 3078, 3091, 3105, 3109, 3110, 3116, 3178, 3200, 3282, 3287, 3519, 3844, 3907
Zero-point energy: 194.3 kcal/mol
Entropy at 298.15 K (vibrations below 60 cm^-1 counted as 60): 669.8 J/(mol K)
Rotational constants (GHz): 0.231, 0.098, 0.078

40
OCCc1cc(CBr)sc1/C=N\[C@@H]1C[C@H](B(O)O)c2cocc21 C15H17BBrNO4S
O 4.3008 -0.3335 -3.6200
C 3.1784 -0.9247 -2.9948
C 3.3057 -0.9411 -1.4732
C 2.1669 -1.6839 -0.8380
C 2.1810 -3.0906 -0.6567
C 1.0254 -3.5823 -0.1137
C 0.7228 -4.9905 0.2229
Br 0.9500 -5.3436 2.1381
S -0.0946 -2.3243 0.2024
C 0.9825 -1.1168 -0.4037
C 0.6666 0.3044 -0.5589
N -0.1875 1.0653 0.0093
C -1.0868 0.5927 1.0556
C -2.5425 0.5898 0.5093
C -3.1362 2.0115 0.7588
B -2.8899 3.0562 -0.4293
O -1.7087 3.1680 -1.0707
O -3.8785 3.9116 -0.8347
C -2.3556 2.4296 1.9759
C -2.3379 3.3316 2.9844
O -1.2261 3.1319 3.7605
C -0.5312 2.0909 3.2235
C -1.1848 1.6300 2.1325
H 4.3008 0.6051 -3.4243
H 2.2504 -0.4239 -3.2877
H 3.1291 -1.9458 -3.3695
H 4.2470 -1.4256 -1.2132
H 3.3613 0.0819 -1.0991
H 3.0242 -3.7177 -0.9115
H -0.3022 -5.2689 0.0044
H 1.4076 -5.6627 -0.2818
H 1.2819 0.7939 -1.3106
H -0.8019 -0.3830 1.4481
H -2.5687 0.2874 -0.5375
H -3.1103 -0.1402 1.0874
H -4.2038 1.9278 0.9743
H -1.0310 2.5552 -0.7310
H -4.6978 3.7808 -0.3603
H -2.9798 4.1335 3.2977
H 0.3732 1.8200 3.7355

### OCCc1cc(CO)ns1, C6H9NO2S

Frequencies (harmonic, cm-1): 38, 43, 88, 142, 192, 217, 280, 316, 327, 340, 425, 464, 552, 612, 640, 660, 705, 841, 864, 879, 939, 994, 1034, 1041, 1090, 1102, 1148, 1176, 1215, 1263, 1269, 1314, 1352, 1394, 1403, 1422, 1458, 1482, 1485, 1514, 1517, 1582, 3015, 3022, 3045, 3052, 3107, 3116, 3217, 3757, 3818
Zero-point energy: 94.3 kcal/mol
Entropy at 298.15 K (vibrations below 60 cm^-1 counted as 60): 424.3 J/(mol K)
Rotational constants (GHz): 2.295, 0.652, 0.556

19
OCCc1cc(CO)ns1 C6H9NO2S
O 2.1861 0.8323 1.7114
C 1.0150 1.3104 2.3403
C -0.1636 0.3506 2.1806
C -0.5319 0.1669 0.7436
C -0.0425 -0.7484 -0.1521
C -0.5930 -0.5382 -1.4449
C -0.2997 -1.3590 -2.6679
O -0.9605 -0.8735 -3.8080
N -1.4405 0.4628 -1.5519
S -1.6133 1.1980 -0.0880
H 2.0207 0.7926 0.7661
H 1.2592 1.4084 3.3957
H 0.7411 2.2988 1.9600
H -1.0134 0.7356 2.7467
H 0.1104 -0.6159 2.6028
H 0.6571 -1.5301 0.1033
H -0.6002 -2.3934 -2.4755
H 0.7791 -1.3615 -2.8449
H -1.5100 -0.1365 -3.5173

### OCCc1cc(Cn2cnnc2)c(Cl)c2[nH]cnc12, C12H12ClN5O

Frequencies (harmonic, cm-1): 23, 33, 49, 55, 84, 128, 157, 163, 172, 203, 231, 256, 272, 304, 321, 363, 407, 455, 491, 512, 575, 606, 610, 617, 641, 658, 668, 684, 689, 775, 790, 824, 850, 868, 881, 886, 907, 938, 954, 961, 982, 1009, 1018, 1070, 1090, 1105, 1113, 1115, 1203, 1210, 1216, 1226, 1238, 1251, 1278, 1316, 1330, 1347, 1383, 1392, 1397, 1399, 1420, 1425, 1434, 1474, 1484, 1491, 1495, 1516, 1541, 1545, 1564, 1629, 1675, 2993, 3040, 3060, 3089, 3096, 3102, 3181, 3261, 3264, 3268, 3657, 3669
Zero-point energy: 150.3 kcal/mol
Entropy at 298.15 K (vibrations below 60 cm^-1 counted as 60): 541.6 J/(mol K)
Rotational constants (GHz): 0.454, 0.253, 0.170

31
OCCc1cc(Cn2cnnc2)c(Cl)c2[nH]cnc12 C12H12ClN5O
O 1.3480 3.8408 1.4158
C 1.4764 2.5217 1.8936
C 1.7526 1.4894 0.7941
C 0.5334 0.9217 0.1199
C 0.3417 -0.4521 0.0343
C -0.7652 -1.0511 -0.5963
C -0.9289 -2.5538 -0.6606
N 0.1571 -3.2769 -0.0420
C 0.3044 -3.6002 1.2726
N 1.4715 -4.1432 1.4944
N 2.1381 -4.1762 0.2833
C 1.3388 -3.6507 -0.6060
C -1.7335 -0.2457 -1.1729
Cl -3.1239 -0.8983 -1.9705
C -1.5694 1.1297 -1.0960
N -2.3345 2.1753 -1.5478
C -1.6885 3.3201 -1.1782
N -0.5756 3.0980 -0.5336
C -0.4652 1.7155 -0.4627
H 0.6576 3.8441 0.7369
H 2.3237 2.5336 2.5771
H 0.5933 2.2178 2.4676
H 2.3992 1.9664 0.0540
H 2.3119 0.6561 1.2216
H 1.0902 -1.0988 0.4739
H -1.8577 -2.8505 -0.1730
H -1.0054 -2.8778 -1.6985
H -0.4595 -3.4267 2.0104
H 1.5560 -3.5265 -1.6526
H -3.2017 2.1046 -2.0485
H -2.0851 4.2938 -1.4103